Proton affinities (computed, isolated molecules, 298.15 K, ±0.6 kcal/mol)

**Cc1ccc(C(=S)CC(C)(C)C)cc1**

ion formed                     atom  proton affinity (kcal/mol)
Cc1ccc(C(=[SH+])CC(C)(C)C)cc1  S     217.3

**O=[N+]([O-])Nc1cccc(CS)c1**

ion formed                      atom  proton affinity (kcal/mol)
O=[N+]([O-])Nc1cccc(C[SH2+])c1  S     190.8

**CC(=O)ON1CCC(N(C)C)CC1=O**

ion formed                    atom  proton affinity (kcal/mol)
CC(=O)ON1CCC([NH+](C)C)CC1=O  N     236.3
CC(=O)ON1CCC(N(C)C)CC1=[OH+]  O     220.3

**CC(=O)c1ccc2cc(S(C)(=O)=O)oc2c1**

ion formed                           atom  proton affinity (kcal/mol)
CC(=[OH+])c1ccc2cc(S(C)(=O)=O)oc2c1  O     204.3
CC(=O)c1ccc2cc(S(C)(=O)=[OH+])oc2c1  O     194.1

**OCCC1C2CCCC12**

ion formed          atom  proton affinity (kcal/mol)
[OH2+]CCC1C2CCCC12  O     196.4

**O=C(CCF)NCBr**

ion formed        atom  proton affinity (kcal/mol)
[OH+]=C(CCF)NCBr  O     206.1

**O=C(NC[N+](=O)[O-])C(CCl)C1CC1**

ion formed                          atom  proton affinity (kcal/mol)
O=[N+]([O-])CNC(=[OH+])C(CCl)C1CC1  O     206.0

**COC(=O)C=CC(O)CCO**

ion formed             atom  proton affinity (kcal/mol)
COC(=[OH+])C=CC(O)CCO  O     208.8

**COC(=O)c1ccnc(C2CC2)n1**

ion formed                  atom  proton affinity (kcal/mol)
COC(=O)c1ccnc(C2CC2)[nH+]1  N     222.6
COC(=O)c1cc[nH+]c(C2CC2)n1  N     220.1
COC(=[OH+])c1ccnc(C2CC2)n1  O     206.6

**Cc1cccc(C(=O)NCC(=O)O)c1**

ion formed                    atom  proton affinity (kcal/mol)
Cc1cccc(C(=[OH+])NCC(=O)O)c1  O     217.9

**OCOCF**

ion formed  atom  proton affinity (kcal/mol)
[OH2+]COCF  O     182.9
OC[OH+]CF   O     179.6